**Enthalpies of isomers, computed (isolated molecules, 298.15 K, ±0.9 kJ/mol)**

C2H6ClP

{"isomer": "C[P@@H]CCl", "delta_h_relative_to_the_lowest_isomer_listed_kj_per_mol": 0}
{"isomer": "PCCCl", "delta_h_relative_to_the_lowest_isomer_listed_kj_per_mol": 9}

C11H11BBrN3O4S

{"isomer": "O=C(C/C=C/CCO)c1nc(B(O)O)c2sc(Br)nc2n1", "delta_h_relative_to_the_lowest_isomer_listed_kj_per_mol": 0}
{"isomer": "O=C(C/C=C\\CCO)c1nc(B(O)O)c2sc(Br)nc2n1", "delta_h_relative_to_the_lowest_isomer_listed_kj_per_mol": 3}

C4H6FNO2S

{"isomer": "CSCC(=O)O/N=C\\F", "delta_h_relative_to_the_lowest_isomer_listed_kj_per_mol": 0}
{"isomer": "CSCC(=O)O/N=C/F", "delta_h_relative_to_the_lowest_isomer_listed_kj_per_mol": 6}